Distorted molecules: calculated positions (Å), relaxed positions (Å), forces (meV/Å, ±9) and work on the way back, half of force times distance (meV); atoms in the order of the SMILES, hydrogens last

**CC(C)/C=[O+]\[O-]**

atom x y z x0 y0 z0 Fx Fy Fz work
C1 -0.839 -0.836 1.069 -0.835 -0.832 1.073 67 -757 -538 -2
C2 -0.245 0.182 0.083 -0.263 0.165 0.074 -2008 -1192 -846 32
C3 -0.001 -0.508 -1.288 -0.025 -0.472 -1.302 -178 2446 -913 53
C4 0.949 0.755 0.573 1.001 0.739 0.576 2782 -156 1632 76
O5 1.508 1.802 0.116 1.503 1.811 0.117 -7 -380 623 -1
O6 0.850 2.433 -0.842 0.826 2.440 -0.882 -425 797 -1066 29
H7 -1.034 -0.372 2.021 -1.019 -0.372 2.042 -106 69 417 4
H8 -0.133 -1.688 1.220 -0.155 -1.673 1.216 -502 619 -62 10
H9 -1.795 -1.264 0.682 -1.778 -1.228 0.703 785 420 236 17
H10 -0.945 1.014 -0.073 -0.934 1.016 -0.070 35 -125 -158 0
H11 0.475 0.232 -2.006 0.404 0.253 -1.988 -667 -854 822 22
H12 -0.970 -0.801 -1.682 -0.975 -0.819 -1.706 18 -87 -119 2
H13 0.634 -1.348 -1.228 0.641 -1.331 -1.217 662 -1011 351 -4
H14 1.585 0.297 1.350 1.607 0.304 1.362 -456 210 -379 -7

Sum of the work: 230 meV. Energy above the relaxed shape: 226 meV

**CCCOC(=S)COC(F)(F)F**

atom x y z x0 y0 z0 Fx Fy Fz work
C1 0.491 1.716 1.797 0.481 1.694 1.827 -267 -1674 1765 46
C2 -0.368 2.309 0.761 -0.383 2.318 0.740 -2215 1755 -904 34
C3 -1.293 1.310 0.035 -1.264 1.310 0.043 1615 -14 1427 29
O4 -0.376 0.371 -0.572 -0.393 0.355 -0.597 -226 -709 -749 17
C5 -0.893 -0.666 -1.202 -0.940 -0.668 -1.216 -2827 -4 -78 67
S6 -2.576 -0.972 -1.400 -2.528 -0.966 -1.425 2587 408 236 60
C7 0.108 -1.595 -1.838 0.113 -1.570 -1.825 1122 1794 148 26
O8 1.389 -1.520 -1.136 1.372 -1.521 -1.151 -737 716 -1720 19
C9 1.485 -2.317 -0.110 1.468 -2.328 -0.085 -448 95 1789 26
F10 1.379 -3.582 -0.422 1.394 -3.621 -0.417 114 -1329 -388 26
F11 2.645 -2.112 0.480 2.634 -2.114 0.494 189 12 110 0
F12 0.503 -2.106 0.813 0.500 -2.112 0.814 335 141 -205 -1
H13 1.062 2.434 2.354 1.069 2.454 2.339 286 514 47 6
H14 1.181 0.966 1.410 1.167 0.961 1.407 -55 79 -115 0
H15 -0.143 1.193 2.568 -0.136 1.188 2.570 551 366 -701 0
H16 0.219 2.837 0.002 0.239 2.820 -0.001 -34 -104 52 0
H17 -1.068 3.112 1.203 -1.042 3.076 1.169 1005 -1157 -530 43
H18 -1.896 1.769 -0.709 -1.896 1.761 -0.721 -498 277 -658 3
H19 -1.900 0.743 0.737 -1.903 0.768 0.740 -179 81 -23 1
H20 -0.290 -2.574 -1.868 -0.269 -2.587 -1.872 -212 -976 -6 4
H21 0.328 -1.227 -2.855 0.317 -1.223 -2.834 -109 -272 501 5

Sum of the work: 412 meV. Energy above the relaxed shape: 426 meV